Geometry and vibrations (calculated, isolated molecules, Å, at the energy minimum)

**COCO[P@](=O)(O)OC, C3H9O5P**

18
C3H9O5P
H 2.2944 -0.8008 -0.6783
C 2.4403 -1.5512 0.0980
O -1.0605 1.8315 -0.3945
H 2.6854 -2.5059 -0.3554
H -0.8120 -1.2765 -1.3824
O 1.2489 -1.7489 0.8466
H 0.0558 -0.9355 2.2195
C 0.8924 -0.6429 1.5922
H -3.1308 1.9061 -0.5294
H -2.2189 3.2582 -1.2462
H -2.2702 1.6866 -2.0764
O -0.5474 -0.3524 -1.4007
C -2.2539 2.1842 -1.1089
P -0.8711 0.3306 -0.0021
H 3.2558 -1.2402 0.7550
H 1.7302 -0.2599 2.1749
O 0.5017 0.4580 0.7628
O -1.9401 -0.3411 0.7252

Vibrational wavenumbers, cm⁻¹: 52, 60, 79, 113, 116, 168, 199, 209, 266, 314, 367, 421, 444, 486, 532, 622, 795, 888, 928, 964, 1021, 1068, 1121, 1139, 1188, 1194, 1206, 1222, 1250, 1323, 1340, 1447, 1482, 1488, 1501, 1511, 1518, 1518, 1526, 3024, 3058, 3064, 3102, 3141, 3154, 3158, 3177, 3846
Zero-point energy: 369.7 kJ/mol
Entropy at 298.15 K (vibrations below 60 cm^-1 counted as 60): 439.0 J/(mol K)
Rotational constants (GHz): 3.111, 0.871, 0.841

**CO[P@](=O)(O)OCB(O)O, C2H8BO6P**

18
C2H8BO6P
H 0.9676 0.9274 1.1632
B -0.8567 0.9682 2.4378
O -0.3351 0.9709 3.6904
O 0.3739 -1.3584 -1.0753
O -1.0127 0.3333 -2.4668
O -2.0976 1.4583 2.2026
H -2.3284 1.3843 1.2721
C 0.9747 -2.0803 -2.1599
H 1.1696 -3.0806 -1.7916
H 1.9082 -1.6034 -2.4510
C 0.0293 0.3805 1.2679
H 0.2753 -0.6686 1.4336
P -0.1176 0.1086 -1.3454
H 1.1744 1.6254 -2.0874
O 1.2580 0.9046 -1.4574
H -0.9411 1.3468 4.3322
H 0.2919 -2.1166 -3.0052
O -0.7335 0.4995 0.0400

Vibrational wavenumbers, cm⁻¹: 30, 54, 76, 103, 121, 129, 178, 228, 267, 321, 358, 418, 442, 458, 466, 501, 558, 588, 654, 791, 803, 895, 909, 930, 1024, 1047, 1058, 1097, 1116, 1193, 1220, 1255, 1301, 1347, 1424, 1471, 1486, 1489, 1510, 1518, 3055, 3057, 3106, 3142, 3175, 3828, 3852, 3861
Zero-point energy: 346.4 kJ/mol
Entropy at 298.15 K (vibrations below 60 cm^-1 counted as 60): 456.5 J/(mol K)
Rotational constants (GHz): 2.384, 0.577, 0.535

**CO[P@](=O)(O)OCCF, C3H8FO4P**

17
C3H8FO4P
H 1.6463 1.4013 -2.6969
H 0.3464 2.5537 -3.0900
H -0.2392 0.7089 2.7824
C -0.8474 -1.2586 2.2558
C -0.0433 -0.0173 1.9959
H 0.0975 0.8129 -3.3581
O -0.4475 0.5889 0.7674
F -0.5372 -2.2232 1.2995
O 1.6874 -0.2286 -0.3806
H 1.0213 -0.2454 1.9619
O 0.0295 1.4894 -1.3962
H -1.9144 -1.0587 2.1813
H -0.6061 -1.6712 3.2342
O -0.6089 -0.8612 -1.3091
P 0.3058 0.1961 -0.5636
H -0.4610 -1.7461 -0.9603
C 0.5707 1.5590 -2.7235

Vibrational wavenumbers, cm⁻¹: 58, 68, 87, 116, 121, 165, 240, 271, 308, 370, 392, 441, 487, 522, 544, 786, 852, 891, 934, 967, 1071, 1092, 1108, 1142, 1166, 1193, 1223, 1280, 1318, 1320, 1410, 1442, 1488, 1498, 1505, 1510, 1518, 3058, 3070, 3075, 3129, 3141, 3142, 3174, 3828
Zero-point energy: 338.1 kJ/mol
Entropy at 298.15 K (vibrations below 60 cm^-1 counted as 60): 428.3 J/(mol K)
Rotational constants (GHz): 3.066, 0.904, 0.844

**CO[P@](=O)(O)OCNC(C)=O, C4H10NO5P**

21
C4H10NO5P
H -0.3849 3.7182 -1.7932
P -0.2211 -1.0177 1.6028
O -0.9008 0.4926 -1.5429
O -1.4564 -0.9887 0.6385
C -1.0160 2.8432 -1.9255
H 0.8846 2.7099 -0.2236
H -1.2754 -0.5818 -0.2340
H -0.4274 -3.6379 0.5075
C -0.4373 1.6024 -1.3085
C 1.2411 0.6744 0.1938
O -0.5816 -1.2778 2.9810
O 0.8123 -2.0295 0.9513
H 1.3214 -3.9574 0.5748
H -1.9868 3.0282 -1.4692
H 1.2644 -0.1794 -0.4775
H -1.1744 2.6596 -2.9842
H 0.4011 -3.7171 2.0823
C 0.4986 -3.4260 1.0395
N 0.6232 1.7756 -0.4808
O 0.5636 0.3482 1.4011
H 2.2517 0.9609 0.4668

Vibrational wavenumbers, cm⁻¹: 28, 55, 63, 81, 105, 121, 162, 184, 229, 292, 310, 372, 400, 457, 480, 486, 522, 559, 621, 670, 719, 784, 856, 885, 970, 1016, 1065, 1066, 1102, 1123, 1164, 1178, 1193, 1218, 1297, 1344, 1367, 1410, 1441, 1479, 1486, 1496, 1508, 1516, 1519, 1566, 1730, 3054, 3063, 3102, 3138, 3145, 3161, 3164, 3168, 3468, 3657
Zero-point energy: 429.5 kJ/mol
Entropy at 298.15 K (vibrations below 60 cm^-1 counted as 60): 472.9 J/(mol K)
Rotational constants (GHz): 2.006, 0.563, 0.547